A relaxed molecule: calculated positions (bohr); atoms in no particular order

{"atoms": ["C", "H", "H", "H", "H", "H", "H", "N", "H", "H", "H", "H", "C", "C", "C", "C", "H", "H", "H", "H", "C", "C", "O", "H", "S", "C", "C", "H", "O", "H"],
 "positions": [[3.02, -3.588, 0.325], [4.588, 3.685, 4.548], [3.186, 0.151, -1.082], [4.199, -6.676, -1.9], [3.289, -0.47, 4.617], [-1.318, -2.466, -2.221], [4.381, -3.533, -3.415], [3.94, 3.001, 2.886], [-8.097, 1.381, 1.166], [-0.97, -1.596, 2.483], [0.534, 4.089, -1.201], [-0.485, 1.625, 1.777], [-0.264, -0.289, 1.049], [-0.386, 3.604, -2.961], [-1.557, 1.4, -3.311], [2.559, -0.813, 0.636], [5.071, 3.729, 1.526], [6.025, -0.473, 2.725], [-5.07, 1.926, 2.546], [-0.316, 4.979, -4.468], [3.913, -4.659, -1.771], [4.088, 0.24, 2.851], [-6.387, -1.394, -3.041], [-2.454, 0.996, -5.106], [-5.082, -1.163, -0.674], [-1.796, -0.643, -1.358], [-6.097, 1.661, 0.789], [-5.813, 3.232, -0.5], [-5.249, -3.16, 1.154], [2.55, -4.767, 1.939]]}

Bonds of each atom but hydrogen, with their lengths:
C1: C16 2.830, C21 2.517, H30 2.053
N8: H2 1.910, H17 1.913, C22 2.765
C13: H10 2.065, H12 2.060, C16 2.901, C26 2.875
C14: H11 2.044, C15 2.520, H20 2.041
C15: C14 2.520, H24 2.047, C26 2.836
C16: C1 2.830, H3 2.067, C13 2.901, C22 2.890
C21: C1 2.517, H4 2.041, H7 2.047
C22: H5 2.064, N8 2.765, C16 2.890, H18 2.068
O23: S25 2.713
S25: O23 2.713, C26 3.396, C27 3.338, O29 2.712
C26: H6 2.073, C13 2.875, C15 2.836, S25 3.396
C27: H9 2.054, H19 2.052, S25 3.338, H28 2.052
O29: S25 2.712

Double bonds: C1=C21, C14=C15, O23=S25, S25=O29

SMILES: C=C[C@H](CN)C[C@H](C=C)S(C)(=O)=O

Atoms in the order of the SMILES: C21, C1, C16, C22, N8, C13, C26, C15, C14, S25, C27, O23, O29